# Reaction energies, calculated (gas phase, 298.15 K, ±2 to 4 kJ/mol)

| reaction | ΔH (kJ/mol) | Gibbs energy of reaction (kJ/mol) |
| --- | --- | --- |
| NCC(=O)C(=O)c1ccncc1 + C -> CCN + O=CC(=O)c1ccncc1 | 45 | 36 |
| NCC(=O)C(=O)c1ccncc1 + CO -> COC(O)(C(=O)CN)c1ccncc1 | -58 | -3 |
| NCC(=O)C(=O)c1ccncc1 + ClCl -> NCC(=O)C(=O)c1ccncc1Cl + Cl | -110 | -107 |
| NCC(=O)C(=O)c1ccncc1 + C#N -> N#CC(O)(C(=O)CN)c1ccncc1 | -56 | -8 |
| OCCc1ncon1 + ClCl -> OC(Cl)Cc1ncon1 + Cl | -142 | -138 |
| OCCc1ncon1 -> O=CCc1ncon1 + [H][H] | 87 | 47 |
| OCCc1ncon1 + ClCl -> OCC(Cl)c1ncon1 + Cl | -109 | -107 |
| OCCc1ncon1 -> C=Cc1ncon1 + O | 37 | -10 |
| c1ccc(OCC2NC3CCCNC3O2)nc1 + C -> CC1NC2CCCNC2O1 + COc1ccccn1 | 25 | 11 |
| c1ccc(OCC2NC3CCCNC3O2)nc1 + ClCl -> Clc1cccnc1OCC1NC2CCCNC2O1 + Cl | -103 | -103 |
| c1ccc(OCC2NC3CCCNC3O2)nc1 + O[N+](=O)[O-] -> O=[N+]([O-])c1cccc(OCC2NC3CCCNC3O2)n1 + O | -129 | -123 |
| c1ccc(OCC2NC3CCCNC3O2)nc1 + ClCl -> Clc1ccnc(OCC2NC3CCCNC3O2)c1 + Cl | -112 | -111 |